## Tautomeric equilibria (computed, isolated molecules, 298.15 K, ±0.02 eV)

tautomer A: tautomer B, ΔH (A to B) (eV), ΔG (A to B) (eV), B at equilibrium (%)
- CC(C)CC(=O)N(C)CC(C)C: CC(C)C=C(O)N(C)CC(C)C, 1.096, 1.095, <1
- CC(C)CC(=O)N(C)CC(F)(F)F: CC(C)C=C(O)N(C)CC(F)(F)F, 1.023, 1.031, <1